Computed bond lengths and angles (gas phase, atoms numbered as in the SMILES, hydrogens last)

**CSC(=O)/C=C\[C@@H](O)CO**

{"bond": "C1-S2", "length_angstrom": 1.796}
{"bond": "S2-C3", "length_angstrom": 1.762}
{"bond": "C3=O4", "length_angstrom": 1.219}
{"bond": "C3-C5", "length_angstrom": 1.475}
{"bond": "C5=C6", "length_angstrom": 1.340}
{"bond": "C6-C7", "length_angstrom": 1.511}
{"bond": "C7-O8", "length_angstrom": 1.419}
{"bond": "C7-C9", "length_angstrom": 1.514}
{"bond": "C9-O10", "length_angstrom": 1.413}

{"angle": "C1-S2-C3", "value_degrees": 98.9}
{"angle": "S2-C3-O4", "value_degrees": 122.2}
{"angle": "S2-C3-C5", "value_degrees": 112.7}
{"angle": "O4-C3-C5", "value_degrees": 125.2}
{"angle": "C3-C5-C6", "value_degrees": 124.0}
{"angle": "C5-C6-C7", "value_degrees": 126.1}
{"angle": "C6-C7-O8", "value_degrees": 111.9}
{"angle": "C6-C7-C9", "value_degrees": 110.8}
{"angle": "O8-C7-C9", "value_degrees": 105.5}
{"angle": "C7-C9-O10", "value_degrees": 110.9}

**CO[C@@H](O)[C@@](O)(SC)c1c(/N=C\c2cnoc2)ncnc1C(=O)O**

{"bond": "C1-O2", "length_angstrom": 1.420}
{"bond": "O2-C3", "length_angstrom": 1.408}
{"bond": "C3-O4", "length_angstrom": 1.393}
{"bond": "C3-C5", "length_angstrom": 1.543}
{"bond": "C5-O6", "length_angstrom": 1.405}
{"bond": "C5-S7", "length_angstrom": 1.863}
{"bond": "S7-C8", "length_angstrom": 1.800}
{"bond": "C5-C9", "length_angstrom": 1.525}
{"bond": "C9:C10", "length_angstrom": 1.414}
{"bond": "C10-N11", "length_angstrom": 1.399}
{"bond": "N11=C12", "length_angstrom": 1.274}
{"bond": "C12-C13", "length_angstrom": 1.453}
{"bond": "C13:C14", "length_angstrom": 1.425}
{"bond": "C14:N15", "length_angstrom": 1.303}
{"bond": "N15:O16", "length_angstrom": 1.399}
{"bond": "O16:C17", "length_angstrom": 1.331}
{"bond": "C10:N18", "length_angstrom": 1.335}
{"bond": "N18:C19", "length_angstrom": 1.325}
{"bond": "C19:N20", "length_angstrom": 1.325}
{"bond": "N20:C21", "length_angstrom": 1.339}
{"bond": "C21-C22", "length_angstrom": 1.512}
{"bond": "C22=O23", "length_angstrom": 1.201}
{"bond": "C22-O24", "length_angstrom": 1.329}
{"bond": "C21:C9", "length_angstrom": 1.393}
{"bond": "C17:C13", "length_angstrom": 1.363}

{"angle": "C1-O2-C3", "value_degrees": 112.7}
{"angle": "O2-C3-O4", "value_degrees": 112.0}
{"angle": "O2-C3-C5", "value_degrees": 104.0}
{"angle": "O4-C3-C5", "value_degrees": 112.9}
{"angle": "C3-C5-O6", "value_degrees": 108.6}
{"angle": "C3-C5-S7", "value_degrees": 109.9}
{"angle": "C3-C5-C9", "value_degrees": 112.3}
{"angle": "O6-C5-S7", "value_degrees": 109.2}
{"angle": "O6-C5-C9", "value_degrees": 105.8}
{"angle": "S7-C5-C9", "value_degrees": 110.9}
{"angle": "C5-S7-C8", "value_degrees": 100.7}
{"angle": "C5-C9-C10", "value_degrees": 120.4}
{"angle": "C5-C9-C21", "value_degrees": 126.1}
{"angle": "C10-C9-C21", "value_degrees": 113.5}

**CO[C@@H](O)[C@](O)(SC)c1c(/N=C/c2cnoc2)ncnc1C(=O)O**

{"bond": "C1-O2", "length_angstrom": 1.419}
{"bond": "O2-C3", "length_angstrom": 1.404}
{"bond": "C3-O4", "length_angstrom": 1.391}
{"bond": "C3-C5", "length_angstrom": 1.543}
{"bond": "C5-O6", "length_angstrom": 1.417}
{"bond": "C5-S7", "length_angstrom": 1.814}
{"bond": "S7-C8", "length_angstrom": 1.803}
{"bond": "C5-C9", "length_angstrom": 1.520}
{"bond": "C9:C10", "length_angstrom": 1.410}
{"bond": "C10-N11", "length_angstrom": 1.402}
{"bond": "N11=C12", "length_angstrom": 1.279}
{"bond": "C12-C13", "length_angstrom": 1.443}
{"bond": "C13:C14", "length_angstrom": 1.427}
{"bond": "C14:N15", "length_angstrom": 1.302}
{"bond": "N15:O16", "length_angstrom": 1.403}
{"bond": "O16:C17", "length_angstrom": 1.332}
{"bond": "C10:N18", "length_angstrom": 1.332}
{"bond": "N18:C19", "length_angstrom": 1.330}
{"bond": "C19:N20", "length_angstrom": 1.324}
{"bond": "N20:C21", "length_angstrom": 1.340}
{"bond": "C21-C22", "length_angstrom": 1.507}
{"bond": "C22=O23", "length_angstrom": 1.202}
{"bond": "C22-O24", "length_angstrom": 1.338}
{"bond": "C21:C9", "length_angstrom": 1.392}
{"bond": "C17:C13", "length_angstrom": 1.360}

{"angle": "C1-O2-C3", "value_degrees": 112.9}
{"angle": "O2-C3-O4", "value_degrees": 112.5}
{"angle": "O2-C3-C5", "value_degrees": 103.4}
{"angle": "O4-C3-C5", "value_degrees": 111.2}
{"angle": "C3-C5-O6", "value_degrees": 106.6}
{"angle": "C3-C5-S7", "value_degrees": 108.5}
{"angle": "C3-C5-C9", "value_degrees": 112.2}
{"angle": "O6-C5-S7", "value_degrees": 107.3}
{"angle": "O6-C5-C9", "value_degrees": 110.9}
{"angle": "S7-C5-C9", "value_degrees": 111.3}
{"angle": "C5-S7-C8", "value_degrees": 99.2}
{"angle": "C5-C9-C10", "value_degrees": 122.6}
{"angle": "C5-C9-C21", "value_degrees": 122.9}
{"angle": "C10-C9-C21", "value_degrees": 114.4}